Bonds broken and formed, calculated (gas phase, 298.15 K, bond dissociation enthalpies in kJ/mol, ±3 kJ/mol)

CSc1ccc2ccc(C)nc2c1 + hydrogen bromide, Br → Cc1ccc2ccc(Br)cc2n1 + methanethiol, CS: ΔH 28 kJ/mol
  broken: C-S in CSc1ccc2ccc(C)nc2c1 366, Br-H in hydrogen bromide, Br 365
  formed: C-Br in Cc1ccc2ccc(Br)cc2n1 343, S-H in methanethiol, CS 360

CSc1ccc2ccc(C3CC3)cc2n1 + methane, C → ethane, CC + Sc1ccc2ccc(C3CC3)cc2n1: ΔH 11 kJ/mol
  broken: C-S in CSc1ccc2ccc(C3CC3)cc2n1 313, C-H in methane, C 438
  formed: C-C in ethane, CC 377, S-H in Sc1ccc2ccc(C3CC3)cc2n1 363